**Computed conformers (isolated molecules, atoms numbered as in the SMILES, hydrogens last, ±0.4 kJ/mol)**

Fc1ccc(CCCc2ccncc2)cc1:

| conformer | shape | ΔE (kJ/mol) |
| --- | --- | --- |
| 1 | C4-C5-C6-C7 118°; C5-C6-C7-C8 -59°; C6-C7-C8-C9 -61°; C7-C8-C9-C10 -60° | 0.0 |
| 2 | C4-C5-C6-C7 -105°; C5-C6-C7-C8 63°; C6-C7-C8-C9 179°; C7-C8-C9-C10 -87° | 2.1 |
| 3 | C4-C5-C6-C7 84°; C5-C6-C7-C8 -177°; C6-C7-C8-C9 64°; C7-C8-C9-C10 71° | 2.4 |
| 4 | C4-C5-C6-C7 -91°; C5-C6-C7-C8 -178°; C6-C7-C8-C9 -64°; C7-C8-C9-C10 -72° | 2.4 |
| 5 | C4-C5-C6-C7 -89°; C5-C6-C7-C8 180°; C6-C7-C8-C9 -180°; C7-C8-C9-C10 89° | 3.5 |

C[C@H](CCC(=O)O)c1ccc(C(F)(F)F)c(C#N)c1:

| conformer | shape | ΔE (kJ/mol) |
| --- | --- | --- |
| 1 | C1-C2-C3-C4 179°; C2-C3-C4-C5 -67°; C3-C4-C5-O6 -8°; C4-C5-O7-H28 178°; C1-C2-C8-C9 -118° | 0.0 |
| 2 | C1-C2-C3-C4 179°; C2-C3-C4-C5 -65°; C3-C4-C5-O6 -8°; C4-C5-O7-H28 179°; C1-C2-C8-C9 55° | 0.6 |
| 3 | C1-C2-C3-C4 179°; C2-C3-C4-C5 -67°; C3-C4-C5-O6 -7°; C4-C5-O7-H28 179°; C1-C2-C8-C9 61° | 0.7 |
| 4 | C1-C2-C3-C4 176°; C2-C3-C4-C5 -179°; C3-C4-C5-O6 -4°; C4-C5-O7-H28 179°; C1-C2-C8-C9 64° | 3.5 |
| 5 | C1-C2-C3-C4 177°; C2-C3-C4-C5 85°; C3-C4-C5-O6 29°; C4-C5-O7-H28 -177°; C1-C2-C8-C9 -126° | 3.9 |

CCC(=O)CCC=O:

| conformer | shape | ΔE (kJ/mol) |
| --- | --- | --- |
| 1 | C1-C2-C3-O4 -4°; C2-C3-C5-C6 153°; C3-C5-C6-C7 -66°; C5-C6-C7-O8 -3° | 0.0 |
| 2 | C1-C2-C3-O4 -93°; C2-C3-C5-C6 -159°; C3-C5-C6-C7 68°; C5-C6-C7-O8 6° | 3.7 |
| 3 | C1-C2-C3-O4 1°; C2-C3-C5-C6 180°; C3-C5-C6-C7 -180°; C5-C6-C7-O8 0° | 4.4 |
| 4 | C1-C2-C3-O4 123°; C2-C3-C5-C6 -152°; C3-C5-C6-C7 67°; C5-C6-C7-O8 3° | 5.5 |